Computed vibrations (isolated molecules, harmonic):

Fc1nnoc1Br, C2BrFN2O:

Vibrational wavenumbers, cm⁻¹: 167, 198, 342, 345, 514, 648, 663, 696, 710, 982, 1130, 1234, 1361, 1424, 1680
Zero-point energy: 17.3 kcal/mol
Entropy at 298.15 K (vibrations below 60 cm^-1 counted as 60): 331.2 J/(mol K)
Rotational constants (GHz): 3.728, 1.248, 0.935

Fc1nnoc1C(F)(F)F, C3F4N2O:

Vibrational wavenumbers, cm⁻¹: 31, 133, 143, 304, 307, 370, 423, 508, 560, 592, 693, 698, 731, 732, 774, 992, 1101, 1219, 1233, 1262, 1282, 1426, 1489, 1721
Zero-point energy: 26.8 kcal/mol
Entropy at 298.15 K (vibrations below 60 cm^-1 counted as 60): 370.7 J/(mol K)
Rotational constants (GHz): 2.267, 1.154, 0.882

Fc1nnoc1Cl, C2ClFN2O:

Vibrational wavenumbers, cm⁻¹: 204, 222, 345, 433, 560, 654, 677, 696, 722, 986, 1159, 1241, 1372, 1426, 1692
Zero-point energy: 17.7 kcal/mol
Entropy at 298.15 K (vibrations below 60 cm^-1 counted as 60): 319.1 J/(mol K)
Rotational constants (GHz): 3.725, 2.106, 1.345